# Enthalpies of homolysis (calculated, gas phase, 298.15 K, some bonds left out, from a machine-learned potential, ±0.019 eV)

## CNC(=O)NCCl

| bond | radicals formed | enthalpy of homolysis (eV) |
| --- | --- | --- |
| C-Cl | [CH2]NC(=O)NC + [Cl] (chlorine atom) | 3.440 |
| C-N | CNC([NH])=O + [CH2]Cl | 3.907 |
| C-N | [CH3] (methyl radical) + [NH]C(=O)NCCl | 3.947 |
| C-N | CN[C]=O + [NH]CCl | 4.086 |
| C-H | [CH2]NC(=O)NCCl + [H] (hydrogen atom) | 4.098 |
| C-H | CNC(=O)N[CH]Cl + [H] (hydrogen atom) | 4.159 |
| C-N | C[NH] + O=[C]NCCl | 4.165 |
| N-H | C[N]C(=O)NCCl + [H] (hydrogen atom) | 4.447 |
| N-H | CNC(=O)[N]CCl + [H] (hydrogen atom) | 4.531 |

## CC(Cl)N(C)C

| bond | radicals formed | enthalpy of homolysis (eV) |
| --- | --- | --- |
| C-N | C[N]C(C)Cl + [CH3] (methyl radical) | 3.590 |
| C-N | C[CH]Cl + C[N]C | 3.596 |
| C-Cl | C[CH]N(C)C + [Cl] (chlorine atom) | 3.620 |
| C-C | [CH3] (methyl radical) + CN(C)[CH]Cl | 3.805 |
| C-H | [CH2]N(C)C(C)Cl + [H] (hydrogen atom) | 4.090 |
| C-H | C[C](Cl)N(C)C + [H] (hydrogen atom) | 4.184 |